Bond dissociation enthalpy by substituent, calculated (gas phase, 298.15 K, ±0.6 kcal/mol):

substituent: molecule; product; bond dissociation enthalpy (kcal/mol)
- dimethylphosphino: CP(C)C(N)C(=O)NCC1CCC1; CP(C)C([NH])C(=O)NCC1CCC1 + [H]; 97.9
- H: NCC(=O)NCC1CCC1; [NH]CC(=O)NCC1CCC1 + [H]; 99.6
- 4-aminophenyl: Nc1ccc(C(N)C(=O)NCC2CCC2)cc1; [NH]C(C(=O)NCC1CCC1)c1ccc(N)cc1 + [H]; 100.4
- propynyl: CC#CC(N)C(=O)NCC1CCC1; CC#CC([NH])C(=O)NCC1CCC1 + [H]; 101.0
- cyano: N#CC(N)C(=O)NCC1CCC1; N#CC([NH])C(=O)NCC1CCC1 + [H]; 102.3
- phenoxy: NC(Oc1ccccc1)C(=O)NCC1CCC1; [NH]C(Oc1ccccc1)C(=O)NCC1CCC1 + [H]; 102.4

- dimethylamino: CN(C)CC(Br)CC#N; [CH2]N(C)C + N#CC[CH]Br; 82.9
- chloro: N#CCC(Br)CCl; N#CC[CH]Br + [CH2]Cl; 88.5
- hydroxy: N#CCC(Br)CO; N#CC[CH]Br + [CH2]O; 88.7
- methyl: CCC(Br)CC#N; [CH2]C + N#CC[CH]Br; 90.7
- H: CC(Br)CC#N; [CH3] + N#CC[CH]Br; 91.3
- benzyl: N#CCC(Br)CCc1ccccc1; N#CC[CH]Br + [CH2]Cc1ccccc1; 92.7

- carboxy: O=CC(=O)CCC(=O)C(=O)O; O=CC(=O)[CH]CC(=O)C(=O)O + [H]; 91.9
- H: O=CCCC(=O)C=O; O=CC[CH]C(=O)C=O + [H]; 92.2
- methyl: CC(=O)CCC(=O)C=O; CC(=O)C[CH]C(=O)C=O + [H]; 92.2
- allyl: C=CCC(=O)CCC(=O)C=O; C=CCC(=O)C[CH]C(=O)C=O + [H]; 92.3
- carboxymethyl: O=CC(=O)CCC(=O)CC(=O)O; O=CC(=O)[CH]CC(=O)CC(=O)O + [H]; 92.5
- chloro: O=CC(=O)CCC(=O)Cl; O=CC(=O)[CH]CC(=O)Cl + [H]; 92.7